**Bonds broken and formed, calculated (isolated molecules, 298.15 K, bond dissociation enthalpies in kcal/mol, ±0.6 kcal/mol)**

NC(=O)c1ncsn1 + F -> NF + O=Cc1ncsn1; broken N-C in NC(=O)c1ncsn1 103.2, F-H in F 136.3; formed N-F in NF 69.7, C-H in O=Cc1ncsn1 92.8; ΔH 239.5 - 162.5 = 77.0 kcal/mol

C#CCCC(CC=O)C(=O)OC + C -> CCCC(CC=O)C(=O)OC + C#C; broken C-C in C#CCCC(CC=O)C(=O)OC 125.2, C-H in C 104.7; formed C-C in CCCC(CC=O)C(=O)OC 89.5, C-H in C#C 133.2; ΔH 229.9 - 222.7 = 7.2 kcal/mol

O=C1OC(O)CC1c1ccccc1 + Cl -> O=C1OC(O)CC1c1ccccc1Cl + [H][H]; broken C-H in O=C1OC(O)CC1c1ccccc1 112.2, Cl-H in Cl 103.0; formed C-Cl in O=C1OC(O)CC1c1ccccc1Cl 96.7, H-H in [H][H] 104.1; ΔH 215.2 - 200.8 = 14.4 kcal/mol